Computed proton affinities (isolated molecules, 298.15 K, ±0.6 kcal/mol)

O=P(O)(O)OP(=O)(O)OCO:

ion formed,atom,proton affinity (kcal/mol)
O=P(O)(OCO)OP(O)(O)=[OH+],O,206.8
O=P(O)(O)OP(O)(=[OH+])OCO,O,203.9
O=P(O)(O)[OH+]P(=O)(O)OCO,O,169.7

O=P(O)(O)OP(=O)(O)OC[SiH3]:

ion formed,atom,proton affinity (kcal/mol)
O=P(O)(O)OP(O)(=[OH+])OC[SiH3],O,205.0
O=P(O)(OC[SiH3])OP(O)(O)=[OH+],O,204.0
O=P(O)(O)[OH+]P(=O)(O)OC[SiH3],O,167.1

O=P(O)(O)OP(=O)(O)OCc1ccc(Cl)cc1:

ion formed,atom,proton affinity (kcal/mol)
O=P(O)(OCc1ccc(Cl)cc1)OP(O)(O)=[OH+],O,210.9
O=P(O)(O)OP(O)(=[OH+])OCc1ccc(Cl)cc1,O,210.5
O=P(O)(O)[OH+]P(=O)(O)OCc1ccc(Cl)cc1,O,174.3

O=P(O)(O)OP(=O)(O)OCc1ccc(F)cc1:

ion formed,atom,proton affinity (kcal/mol)
O=P(O)(O)OP(O)(=[OH+])OCc1ccc(F)cc1,O,207.3
O=P(O)(OCc1ccc(F)cc1)OP(O)(O)=[OH+],O,206.7
O=P(O)(O)[OH+]P(=O)(O)OCc1ccc(F)cc1,O,174.1

O=P(O)(O)OP(=O)(O)OCc1ccccc1:

ion formed,atom,proton affinity (kcal/mol)
O=P(O)(O)OP(O)(=[OH+])OCc1ccccc1,O,211.0
O=P(O)(OCc1ccccc1)OP(O)(O)=[OH+],O,209.8
O=P(O)(O)[OH+]P(=O)(O)OCc1ccccc1,O,176.3

O=P(O)(O)OP(=O)(O)OCc1ccco1:

ion formed,atom,proton affinity (kcal/mol)
O=P(O)(O)OP(O)(=[OH+])OCc1ccco1,O,211.0
O=P(O)(OCc1ccco1)OP(O)(O)=[OH+],O,206.6
O=P(O)(O)OP(=O)(O)[OH+]Cc1ccco1,O,179.6
O=P(O)(O)[OH+]P(=O)(O)OCc1ccco1,O,179.4
O=P(O)([OH2+])OP(=O)(O)OCc1ccco1,O,176.8

O=P(O)(O)OP(=O)(O)OCc1cccs1:

ion formed,atom,proton affinity (kcal/mol)
O=P(O)(OCc1cccs1)OP(O)(O)=[OH+],O,211.9
O=P(O)(O)OP(O)(=[OH+])OCc1cccs1,O,208.3
O=P(O)(O)[OH+]P(=O)(O)OCc1cccs1,O,177.3

O=[N+]([O-])COP(=O)(O)OP(=O)(O)O:

ion formed,atom,proton affinity (kcal/mol)
O=[N+]([O-])COP(=O)(O)OP(O)(O)=[OH+],O,202.5
O=[N+]([O-])COP(O)(=[OH+])OP(=O)(O)O,O,197.8
O=[N+]([O-])COP(=O)(O)[OH+]P(=O)(O)O,O,161.1